Geometry and vibrations, calculated (isolated molecules, Å, at the energy minimum)

**C=C/C=C(/C(=O)OC)[Si](C)(C)C, C9H16O2Si**

Vibrational wavenumbers, cm⁻¹: 13, 52, 83, 118, 129, 133, 139, 146, 161, 179, 187, 212, 220, 234, 242, 296, 311, 364, 376, 414, 429, 620, 664, 666, 685, 695, 706, 758, 762, 786, 799, 863, 869, 873, 937, 945, 981, 996, 1029, 1072, 1185, 1215, 1224, 1261, 1284, 1285, 1294, 1326, 1353, 1450, 1457, 1466, 1467, 1468, 1477, 1478, 1486, 1495, 1509, 1604, 1667, 1764, 3025, 3030, 3030, 3064, 3101, 3104, 3106, 3121, 3126, 3136, 3137, 3147, 3148, 3174, 3229, 3250
Zero-point energy: 144.8 kcal/mol
Entropy at 298.15 K (vibrations below 60 cm^-1 counted as 60): 528.5 J/(mol K)
Rotational constants (GHz): 0.886, 0.664, 0.433

28
C=C/C=C(/C(=O)OC)[Si](C)(C)C
C 0.4298 -0.4098 -0.4666
H 3.9050 1.4614 0.2882
H -0.7792 -0.9846 2.5129
H -2.8349 0.4071 -0.9451
H 0.4137 2.6903 0.5890
H -2.8959 -0.8642 0.2878
C -1.0128 -1.8528 -1.9605
H -0.1014 -3.1443 -3.3604
C -0.6475 0.0886 2.3671
H -1.9503 -3.1690 -3.3267
C 0.2346 -1.3284 -1.4419
O 2.8141 -0.6068 -0.8225
H -1.4073 0.5995 2.9618
H 1.1301 -1.7387 -1.9026
C -0.5868 2.3737 0.3010
Si -0.8388 0.5423 0.5660
H -1.3090 2.9375 0.8945
C 3.4160 0.9917 1.1377
C -1.0247 -2.7729 -2.9359
H 3.3831 1.6677 1.9848
O 2.0513 0.6978 0.8269
H -1.9465 -1.4979 -1.5538
H -3.2510 0.8029 0.7168
H -0.7411 2.6387 -0.7461
H 3.9493 0.0800 1.3936
H 0.3326 0.3661 2.7496
C 1.8804 -0.1465 -0.2111
C -2.6126 0.1707 0.0955

**C=C/C=C(\C(=O)OC)[Si](C)(C)C, C9H16O2Si**

Vibrational wavenumbers, cm⁻¹: 24, 47, 81, 110, 128, 138, 152, 153, 160, 175, 179, 198, 204, 222, 240, 251, 314, 352, 367, 387, 463, 615, 639, 659, 682, 700, 704, 764, 769, 800, 822, 864, 866, 869, 940, 958, 960, 1008, 1039, 1058, 1185, 1202, 1224, 1244, 1284, 1286, 1292, 1315, 1362, 1449, 1457, 1464, 1464, 1468, 1473, 1477, 1482, 1495, 1509, 1610, 1668, 1762, 3026, 3030, 3030, 3064, 3106, 3108, 3110, 3113, 3124, 3132, 3134, 3143, 3146, 3175, 3222, 3245
Zero-point energy: 144.6 kcal/mol
Entropy at 298.15 K (vibrations below 60 cm^-1 counted as 60): 531.6 J/(mol K)
Rotational constants (GHz): 0.826, 0.694, 0.434

28
C=C/C=C(\C(=O)OC)[Si](C)(C)C
H 2.2688 1.2681 2.3894
C 2.0000 0.9778 1.3719
Si 0.2120 0.4483 1.3055
H -1.3523 -0.1621 -3.0670
H 2.8537 -2.9481 -0.4427
H 2.6610 0.1713 1.0590
C 1.9598 -2.7730 -1.0306
H -2.8876 2.4150 -2.3953
H -1.5522 1.6976 -0.6028
C -1.6817 0.6807 -2.4797
H 2.1783 1.8354 0.7219
C -0.0711 -1.0273 2.4138
C -0.8563 1.8645 1.8967
H -0.6841 2.7753 1.3216
O 1.3712 -1.5861 -0.4918
C -0.3111 0.0237 -0.4539
H 0.5363 -1.8770 2.1037
H -1.1179 -1.3336 2.4005
C -2.5436 1.5744 -2.9845
C -1.1789 0.8195 -1.1224
C 0.2284 -1.1992 -1.1024
H 1.2711 -3.6093 -0.9434
H -2.9246 1.4828 -3.9908
H -0.6187 2.0869 2.9386
H 2.2107 -2.6289 -2.0781
H 0.1917 -0.7822 3.4444
H -1.9189 1.6240 1.8438
O -0.2439 -1.8184 -2.0257

**C=C/C=C(/C(=O)OC)c1ccc(OC)cc1, C13H14O3**

Vibrational wavenumbers, cm⁻¹: 36, 42, 49, 79, 98, 111, 150, 167, 172, 188, 233, 258, 271, 294, 308, 366, 382, 404, 423, 476, 519, 539, 579, 644, 676, 700, 749, 780, 786, 825, 827, 852, 937, 946, 955, 960, 979, 984, 1032, 1032, 1069, 1084, 1128, 1183, 1183, 1185, 1198, 1212, 1217, 1236, 1281, 1292, 1321, 1325, 1336, 1384, 1446, 1459, 1477, 1480, 1495, 1507, 1508, 1518, 1556, 1616, 1632, 1663, 1677, 1766, 3022, 3064, 3090, 3146, 3149, 3158, 3168, 3178, 3181, 3184, 3189, 3206, 3221, 3246
Zero-point energy: 152.2 kcal/mol
Entropy at 298.15 K (vibrations below 60 cm^-1 counted as 60): 531.7 J/(mol K)
Rotational constants (GHz): 0.701, 0.330, 0.240

30
C=C/C=C(/C(=O)OC)c1ccc(OC)cc1
H -0.1706 4.5478 -1.3289
H -1.4884 0.6334 1.0976
C 0.0056 -0.4749 2.1488
H -1.3265 -1.7235 -4.6882
C -0.9973 -2.2575 -3.8068
H -0.8981 -3.3302 -3.8797
C 1.2033 -1.6899 4.3543
C 1.8488 -1.2693 0.8135
O -1.3850 2.5626 -2.4775
H -1.2762 0.3619 -3.3940
H -0.5060 -0.3764 3.0934
C 1.2765 -0.6992 -0.3102
H 0.2163 -2.1543 4.3226
C -0.8638 -0.1714 -2.5452
H 1.7792 -0.7809 -1.2647
C -0.5534 0.0979 1.0093
O 1.8425 -1.7621 3.0949
C 1.2116 -1.1644 2.0500
C -0.6911 4.0924 -0.4906
C -0.5539 0.5604 -1.4542
C -0.7208 -1.6076 -2.6674
H 1.8382 -2.2358 5.0436
H -1.7568 4.2800 -0.5925
C 0.0611 -0.0099 -0.2347
C -0.8472 2.0201 -1.5417
H -0.3900 -2.1605 -1.7979
H -0.3186 4.4808 0.4502
O -0.4349 2.6857 -0.4513
H 2.7886 -1.7994 0.7571
H 1.1069 -0.6559 4.6900

**C=C/C=C(\C(=O)OC)c1ccccc1, C12H12O2**

Vibrational wavenumbers, cm⁻¹: 30, 55, 79, 87, 124, 155, 166, 181, 231, 266, 320, 342, 351, 398, 412, 467, 537, 627, 638, 664, 672, 709, 774, 801, 834, 857, 926, 934, 949, 958, 978, 988, 1005, 1018, 1033, 1048, 1055, 1103, 1173, 1184, 1203, 1207, 1216, 1248, 1291, 1309, 1320, 1353, 1378, 1453, 1476, 1484, 1496, 1507, 1532, 1621, 1632, 1652, 1677, 1766, 3064, 3144, 3146, 3146, 3178, 3180, 3181, 3191, 3198, 3209, 3218, 3246
Zero-point energy: 131.6 kcal/mol
Entropy at 298.15 K (vibrations below 60 cm^-1 counted as 60): 481.8 J/(mol K)
Rotational constants (GHz): 0.893, 0.517, 0.355

26
C=C/C=C(\C(=O)OC)c1ccccc1
H 3.0471 2.5295 -0.0800
H 3.9962 1.0437 0.2154
H 3.2070 1.9031 1.5678
C -1.7507 1.3749 2.1877
O 2.0047 0.7758 0.3050
H -2.2162 -0.2545 0.8646
H -0.7950 -3.9452 -1.2128
H 0.8523 -1.0357 -3.8877
C -2.9385 1.3289 2.8074
C -0.3020 0.3857 0.3767
H 0.7024 0.6724 -2.1243
H -3.1774 2.0058 3.6138
C 0.8235 1.3336 0.6158
C 0.3713 -0.3374 -1.9227
H -3.6967 0.6147 2.5130
C 3.1348 1.6269 0.5192
C -0.5651 -1.9660 -0.4248
H -1.0086 2.1028 2.4775
H 0.1030 -3.3539 -3.4442
O 0.7235 2.4582 1.0451
H -0.9405 -2.2322 0.5540
C 0.0319 -2.6033 -2.6700
C -0.4761 -2.9334 -1.4195
C -1.4372 0.4619 1.1058
C -0.1499 -0.6548 -0.6651
C 0.4561 -1.3011 -2.9177

**C=C/C=C(/C(=O)Oc1ccccc1)[N+](=O)[O-], C11H9NO4**

Vibrational wavenumbers, cm⁻¹: 13, 24, 34, 68, 74, 112, 130, 151, 189, 263, 271, 296, 355, 388, 410, 417, 505, 535, 576, 616, 622, 692, 699, 732, 766, 775, 806, 841, 855, 884, 930, 944, 964, 977, 983, 1004, 1017, 1020, 1044, 1064, 1097, 1173, 1185, 1219, 1231, 1280, 1310, 1327, 1336, 1350, 1414, 1463, 1492, 1529, 1596, 1643, 1650, 1652, 1700, 1800, 3154, 3180, 3188, 3190, 3199, 3209, 3216, 3223, 3254
Zero-point energy: 114.8 kcal/mol
Entropy at 298.15 K (vibrations below 60 cm^-1 counted as 60): 510.7 J/(mol K)
Rotational constants (GHz): 1.361, 0.262, 0.236

25
C=C/C=C(/C(=O)Oc1ccccc1)[N+](=O)[O-]
C -1.9689 -1.8071 0.1715
H 0.0455 -4.9623 1.1561
C -2.5715 -3.0592 0.1485
C 0.0505 0.3153 -0.4168
O 2.4283 1.0246 1.3758
C -1.8502 -4.1956 0.5003
H 2.1169 5.7298 -1.4630
H 0.3813 2.4374 -1.9185
H -2.5155 -0.9178 -0.1020
H 1.1315 -2.7185 1.1992
C 0.7629 1.5734 -0.0952
O 0.8686 2.3784 2.0575
O -0.4232 0.0816 -1.4934
H 2.0032 3.9921 0.2544
C 1.6014 4.7996 -1.6464
C -0.6386 -1.7218 0.5479
C 1.5384 3.8432 -0.7114
C 0.8553 2.5920 -0.9569
H -3.6078 -3.1439 -0.1447
O 0.0015 -0.4846 0.6634
H 1.1356 4.6647 -2.6131
C 0.0992 -2.8368 0.9043
C -0.5174 -4.0829 0.8790
N 1.3999 1.6632 1.2221
H -2.3269 -5.1648 0.4811

**C=C/C=C(\C(=O)Oc1ccccc1)[N+](=O)[O-], C11H9NO4**

Vibrational wavenumbers, cm⁻¹: 15, 31, 44, 61, 97, 120, 144, 166, 196, 247, 275, 342, 370, 409, 416, 449, 456, 505, 562, 622, 628, 681, 700, 740, 759, 778, 814, 841, 845, 886, 933, 953, 970, 982, 986, 1004, 1021, 1029, 1044, 1060, 1096, 1173, 1183, 1207, 1227, 1243, 1324, 1325, 1349, 1368, 1384, 1466, 1492, 1529, 1589, 1642, 1647, 1651, 1696, 1800, 3153, 3182, 3189, 3198, 3208, 3209, 3215, 3219, 3253
Zero-point energy: 114.9 kcal/mol
Entropy at 298.15 K (vibrations below 60 cm^-1 counted as 60): 506.7 J/(mol K)
Rotational constants (GHz): 0.977, 0.297, 0.256

25
C=C/C=C(\C(=O)Oc1ccccc1)[N+](=O)[O-]
H 1.8141 -0.2488 -2.4137
C -1.9747 3.2382 2.1235
H 0.9242 1.4757 2.3349
N -0.1309 -2.9889 0.0892
C -0.0819 1.7473 2.0514
H 3.6050 -1.0069 -3.9106
C -2.1069 1.1991 0.8386
C 1.4650 -2.2142 -1.5401
H -2.6464 0.5180 0.1977
O -0.2093 -0.2965 0.8496
H 3.4127 -2.7311 -3.2716
C 2.1306 -1.2816 -2.4239
O -0.3040 0.2337 -1.3495
C -0.0772 -0.5448 -0.4657
H 1.7843 -3.2490 -1.5613
C 0.4846 -1.9073 -0.6804
C -0.6762 2.9207 2.5041
C -0.8085 0.9094 1.2248
C 3.1039 -1.6947 -3.2467
H -2.4330 4.1511 2.4748
C -2.6861 2.3774 1.2931
H -0.1224 3.5835 3.1530
H -3.6967 2.6204 0.9989
O -1.2953 -2.8158 0.4205
O 0.5253 -3.9950 0.3091